Weakest bonds of unstable molecules (calculated, isolated molecules, 298.15 K, machine-learned potential, ±2 kJ/mol):

molecule                       weakest bond  bond dissociation enthalpy (kJ/mol)
O=C(CCc1ccccc1)OO[N+](=O)[O-]  N-O           122
CC(OO)C(C)(C)C                 O-O           184
OOCCOC(F)(F)F                  O-O           188